## Tautomers, calculated (gas phase, 298.15 K, ±1.7 kJ/mol)

tautomer A	tautomer B	ΔH (A to B) (kJ/mol)	ΔG (A to B) (kJ/mol)	B at equilibrium (%)
NCC1CC(S)OC1=O	NCC1=C(O)OC(S)C1	90	90	<1
CSCc1nn[nH]n1	CSCc1nnn[nH]1	1	0	48
N#CCC=CC(=O)CS	N#CC=CCC(=O)CS	-2	-2	68
N#CCC=CC(=O)CS	N#CC=CCC(O)C=S	47	52	<1
N#CCC=CC(=O)CS	N#CC=CC=C(O)CS	10	14	<1
N#CCC=CC(=O)CS	N#CCC=CC(O)C=S	58	62	<1